Distorted molecules: calculated positions (Å) and forces (kcal/mol/Å, ±0.2); atoms in the order of the SMILES, hydrogens last

**CC#C/N=C\C=C/CF**

Energy above the relaxed shape: 21.1 kcal/mol

atom x y z Fx Fy Fz
C1 3.733 0.841 -1.257 -29.9 17.3 -56.2
C2 2.527 0.982 -0.442 156.4 -18.0 -100.6
C3 1.594 1.027 0.217 -169.9 11.1 119.9
N4 0.582 1.238 1.122 -45.4 -32.0 -12.8
C5 -0.579 0.559 1.033 94.0 21.0 -30.5
C6 -0.875 -0.444 0.039 63.7 21.4 -21.5
C7 -1.991 -1.109 -0.100 -61.5 -17.6 13.1
C8 -3.237 -0.952 0.775 52.7 89.2 10.1
F9 -3.611 -2.122 1.220 -27.4 -59.9 15.8
H10 3.882 1.839 -1.812 6.9 -37.3 21.0
H11 4.585 0.472 -0.747 19.3 7.7 19.9
H12 3.580 0.049 -2.037 -3.3 18.9 9.9
H13 -1.273 0.783 1.754 -32.4 14.7 38.5
H14 -0.030 -0.579 -0.675 -18.1 -3.3 11.7
H15 -2.149 -1.844 -0.872 6.9 -2.2 -5.7
H16 -3.002 -0.286 1.702 -10.6 -22.0 -37.2
H17 -4.013 -0.438 0.190 -1.4 -9.0 4.6

**CSCOC(=O)OCN(C)C**

Energy above the relaxed shape: 107.2 kcal/mol

atom x y z Fx Fy Fz
C1 -2.629 -0.197 3.081 45.3 -24.4 10.1
S2 -3.208 1.333 2.308 2.3 -22.2 8.9
C3 -2.560 0.937 0.731 50.3 283.6 33.5
O4 -1.084 1.270 0.691 -76.0 -31.6 77.2
C5 -0.550 0.971 -0.404 -106.7 -31.6 -198.4
O6 -1.200 0.679 -1.562 50.7 15.7 121.0
O7 0.657 1.169 -0.361 134.1 4.7 26.9
C8 1.593 0.843 -1.539 -73.5 17.9 -14.2
N9 2.182 -0.357 -1.548 -6.7 -95.8 44.0
C10 3.166 -0.661 -0.416 -167.4 -68.0 -40.8
C11 1.100 -1.498 -1.570 190.3 55.6 -232.1
H12 -2.878 -0.322 4.179 9.6 12.2 -31.8
H13 -1.482 -0.284 2.872 -43.2 9.8 21.5
H14 -3.001 -1.081 2.554 -10.9 6.0 1.9
H15 -2.844 0.173 0.275 -40.1 -161.4 -83.5
H16 -2.884 1.932 0.064 -0.2 -65.5 33.5
H17 0.814 0.993 -2.308 23.6 -4.6 -7.1
H18 2.301 1.576 -1.435 32.6 48.8 2.0
H19 2.590 -0.822 0.470 -4.4 0.6 19.5
H20 3.687 -1.507 -0.621 30.6 -58.5 -20.9
H21 3.759 0.056 -0.330 116.1 145.6 20.5
H22 1.764 -2.361 -1.806 -26.8 5.6 -1.5
H23 0.643 -1.611 -0.797 -120.1 -23.0 211.1
H24 0.495 -1.131 -2.391 -9.6 -19.6 -1.3

**[N-]=[N+]=NCC(=O)Cc1ccccc1**

Energy above the relaxed shape: 25.4 kcal/mol

atom x y z Fx Fy Fz
N1 0.411 -2.534 2.004 0.8 -0.2 0.9
N2 -0.435 -2.310 1.284 -1.9 0.8 -2.1
N3 -1.437 -2.050 0.613 0.9 -0.7 1.4
C4 -1.207 -1.956 -0.835 -1.1 -0.7 -0.5
C5 -1.680 -0.625 -1.410 7.6 3.1 6.2
O6 -1.998 -0.572 -2.575 -1.2 0.8 -0.7
C7 -1.652 0.588 -0.509 22.3 0.2 32.1
C8 -0.198 0.861 0.111 -82.7 6.1 -326.9
C9 0.754 1.129 -0.996 9.0 -2.5 59.7
C10 2.065 1.357 -0.596 -14.1 -1.0 -24.0
C11 2.400 1.323 0.754 -7.0 -3.1 23.4
C12 1.416 1.062 1.701 32.6 6.2 4.4
C13 0.104 0.833 1.298 39.3 -7.8 214.8
H14 -1.759 -2.745 -1.342 0.3 0.0 0.3
H15 -0.148 -2.060 -1.080 0.0 0.3 -0.1
H16 -2.290 0.404 0.355 -6.7 -2.0 -1.8
H17 -2.053 1.423 -1.082 6.7 2.4 2.1
H18 0.496 1.157 -2.048 -8.0 -1.8 5.2
H19 2.826 1.562 -1.337 1.0 0.2 0.3
H20 3.420 1.496 1.064 -0.4 0.0 0.5
H21 1.668 1.030 2.751 1.1 0.2 -0.3
H22 -0.658 0.623 2.036 1.3 -0.4 5.1